Dissociation curves, calculated (isolated molecules, molecules kept rigid in the shapes that they have in contact, zero with the same shapes far apart, from a machine-learned potential, ±0.4 kJ/mol)

hydrogen sulfide, S and aniline, Nc1ccccc1, S···C

| distance (Å) | energy (kJ/mol) |
| --- | --- |
| 3.21 | -8 |
| 3.41 | -16 |
| 3.61 | -18 |
| 3.81 | -17 |
| 4.01 | -15 |
| 4.31 | -11 |
| 4.61 | -9 |
| 5.11 | -5 |
| 5.61 | -3 |
| 6.61 | -2 |
| 7.61 | -1 |
| 9.61 | 0 |

bromide, [Br-] and phenol, Oc1ccccc1, Br···H

| distance (Å) | energy (kJ/mol) |
| --- | --- |
| 1.79 | -64 |
| 1.99 | -88 |
| 2.19 | -94 |
| 2.39 | -90 |
| 2.59 | -83 |
| 2.89 | -71 |
| 3.19 | -59 |
| 3.69 | -44 |
| 4.19 | -33 |
| 5.19 | -20 |
| 6.19 | -13 |
| 8.19 | -7 |

CC[C@@H](Br)C=O and hydrogen chloride, Cl, O···Cl

| distance (Å) | energy (kJ/mol) |
| --- | --- |
| 2.77 | -10 |
| 2.97 | -24 |
| 3.17 | -27 |
| 3.37 | -25 |
| 3.57 | -22 |
| 3.87 | -16 |
| 4.17 | -12 |
| 4.67 | -7 |
| 5.17 | -4 |
| 6.17 | -2 |
| 7.17 | -1 |
| 9.17 | 0 |